# Tautomers (computed, isolated molecules, 298.15 K, ±0.5 kcal/mol)

{"tautomer_a": "OCCc1cccc(O)c1", "tautomer_b": "OCC=C1C=CCC(O)=C1", "delta_h_a_to_b_kcal_per_mol": 25.6, "delta_g_a_to_b_kcal_per_mol": 25.1}
{"tautomer_a": "OCCc1cccc(O)c1", "tautomer_b": "O=C1CC=CC(=CCO)C1", "delta_h_a_to_b_kcal_per_mol": 22.7, "delta_g_a_to_b_kcal_per_mol": 21.9}
{"tautomer_a": "OCCc1cccc(O)c1", "tautomer_b": "O=C1C=CC=C(CCO)C1", "delta_h_a_to_b_kcal_per_mol": 17.5, "delta_g_a_to_b_kcal_per_mol": 16.7}
{"tautomer_a": "OCCc1cccc(O)c1", "tautomer_b": "OCC=C1C=CC=C(O)C1", "delta_h_a_to_b_kcal_per_mol": 29.1, "delta_g_a_to_b_kcal_per_mol": 28.3}
{"tautomer_a": "CP(C)(=O)C1CCCC(C=O)C1", "tautomer_b": "CP(C)(=O)C1CCCC(=CO)C1", "delta_h_a_to_b_kcal_per_mol": 5.0, "delta_g_a_to_b_kcal_per_mol": 6.6}